**Bonds broken and formed (computed, isolated molecules, 298.15 K, bond dissociation enthalpies in kcal/mol, machine-learned potential, ±0.6 kcal/mol)**

CN(C)c1ncccc1C#N + chloromethane (CCl) -> trimethylamine (CN(C)C) + N#Cc1cccnc1Cl
Broken: N-C in CN(C)c1ncccc1C#N 96.7, C-Cl in chloromethane (CCl) 83.6
Formed: N-C in trimethylamine (CN(C)C) 78.8, C-Cl in N#Cc1cccnc1Cl 92.1
ΔH = 180.3 - 170.9 = 9.4 kcal/mol

CN(C)c1ncccc1C=O + chlorine (ClCl) -> hydrogen chloride (Cl) + CN(C)c1ncc(Cl)cc1C=O
Broken: H-C in CN(C)c1ncccc1C=O 114.5, Cl-Cl in chlorine (ClCl) 57.8
Formed: H-Cl in hydrogen chloride (Cl) 103.0, C-Cl in CN(C)c1ncc(Cl)cc1C=O 97.0
ΔH = 172.3 - 200.0 = -27.7 kcal/mol

COC(=O)c1cccnc1C#N + hydrogen peroxide (OO) -> COC(=O)O + N#Cc1ncccc1O
Broken: C-C in COC(=O)c1cccnc1C#N 105.4, O-O in hydrogen peroxide (OO) 50.1
Formed: C-O in COC(=O)O 111.9, C-O in N#Cc1ncccc1O 114.7
ΔH = 155.5 - 226.6 = -71.1 kcal/mol